Computed geometry (isolated molecules, Å, at the energy minimum):

**FC(F)(F)/C=C/C=C\C=C\S, C7H7F3S**

18
FC(F)(F)/C=C/C=C\C=C\S
H -1.885 0.504 -2.435
C -0.736 -0.982 -0.472
C 0.854 -1.099 1.451
H -0.360 -2.692 0.666
S 2.583 -1.357 3.602
C -0.536 0.413 -0.800
H 0.161 0.992 -0.209
H 1.133 -2.896 2.519
F -2.120 3.145 -2.058
F -0.529 2.604 -3.399
C -1.176 1.022 -1.804
H 1.140 -0.059 1.362
H 2.685 -0.085 3.198
F -0.091 3.060 -1.338
C -0.116 -1.645 0.529
H -1.443 -1.526 -1.086
C 1.408 -1.853 2.416
C -0.972 2.456 -2.141

Rotational constants (GHz): 2.187, 0.268, 0.249

**FC(F)(F)/C=C/C=C/C=C/c1ccc(Cl)cc1, C13H10ClF3**

27
FC(F)(F)/C=C/C=C/C=C/c1ccc(Cl)cc1
F 1.728 -6.646 -0.702
C -0.826 1.117 -0.302
C -2.264 4.511 0.392
H -0.410 -1.208 -1.538
H -0.183 4.284 3.058
C 1.137 -3.312 -1.009
C 0.014 0.143 0.098
H -2.979 5.190 -0.047
F 1.286 -5.584 -2.525
C 1.941 -4.319 -0.650
C -1.988 3.284 -0.198
H 0.545 -3.407 -1.911
C 0.176 -1.089 -0.632
C 1.002 -2.087 -0.255
H 0.300 2.115 2.009
C -1.608 4.857 1.563
Cl -1.945 6.378 2.315
C -1.067 2.394 0.363
F 3.324 -5.775 -1.849
H 2.555 -4.280 0.240
C -0.419 2.775 1.546
H -1.395 0.952 -1.212
H 0.603 0.258 1.000
C -0.684 3.996 2.146
H 1.593 -1.982 0.648
H -2.500 3.009 -1.111
C 2.062 -5.574 -1.438

Rotational constants (GHz): 2.375, 0.077, 0.076

**FC(F)(F)/C=C/C=C/C=C\c1ccc(Cl)cc1, C13H10ClF3**

27
FC(F)(F)/C=C/C=C/C=C\c1ccc(Cl)cc1
H 4.817 -2.551 0.630
C -2.335 1.707 0.436
C 1.777 0.010 -1.731
C 1.126 -1.998 -0.363
C -1.357 1.669 -0.628
C -0.289 0.846 -0.609
H 0.097 -1.880 -0.670
H 0.715 -3.738 0.837
F -4.135 1.674 2.499
H -3.582 3.222 -0.373
H 4.201 -0.682 -0.868
F -5.626 2.325 1.085
C 2.098 -1.115 -0.843
H 0.619 1.606 -2.407
C 3.787 -2.388 0.351
C 1.468 -3.054 0.473
H -1.502 2.340 -1.468
H 2.497 0.201 -2.518
H -2.189 1.033 1.271
H -0.156 0.187 0.241
C 3.432 -1.342 -0.489
Cl 3.229 -4.546 1.873
F -4.425 3.776 2.119
C -3.391 2.528 0.434
C 0.714 0.836 -1.649
C 2.796 -3.235 0.831
C -4.387 2.567 1.538

Rotational constants (GHz): 0.761, 0.116, 0.104

**FC(F)(F)/C=C/C=C\C=C/c1ccc(Cl)cc1, C13H10ClF3**

27
FC(F)(F)/C=C/C=C\C=C/c1ccc(Cl)cc1
H 2.711 3.253 -1.327
C 2.089 4.231 0.473
C 2.009 3.252 -0.507
F -1.854 -6.105 -0.397
C 0.283 -0.744 0.098
C -1.872 -5.033 -1.202
C 1.010 2.290 -0.428
C 0.331 -2.028 -0.322
H 0.925 1.551 -1.212
H -1.934 1.682 1.101
H 0.261 -4.622 -1.105
C -0.700 -4.151 -0.952
C -0.919 -0.018 0.457
H 1.223 -0.221 0.217
C 1.177 4.270 1.521
H -0.534 3.334 2.395
H 1.302 -2.471 -0.505
C 0.090 2.291 0.625
C 0.181 3.306 1.583
H -1.831 -0.589 0.571
F -3.040 -4.414 -1.011
C -0.817 -2.877 -0.563
H -1.808 -2.464 -0.433
F -1.870 -5.500 -2.460
H 1.249 5.045 2.269
Cl 3.328 5.434 0.377
C -0.988 1.299 0.736

Rotational constants (GHz): 1.613, 0.097, 0.094

**FC(F)(F)/C=C/C=C\C=C\c1ccc(Cl)cc1, C13H10ClF3**

27
FC(F)(F)/C=C/C=C\C=C\c1ccc(Cl)cc1
Cl -3.566 4.684 -2.667
H 0.971 -0.895 2.127
C 1.522 -1.814 1.984
F 3.085 -1.641 4.999
C 1.144 -1.789 -0.474
H 1.333 -2.288 -1.418
C 2.041 -2.419 3.058
H -2.678 2.628 -4.410
C -2.285 2.433 -3.424
F 1.267 -2.764 5.236
H 2.602 -3.341 2.988
C 1.668 -2.340 0.643
F 1.193 -0.746 4.483
H 0.120 -0.065 0.374
H -2.304 3.755 -0.302
C -1.485 1.324 -3.179
C -1.278 1.956 -0.873
C 1.891 -1.885 4.438
C -2.074 3.066 -1.101
C 0.341 -0.592 -0.545
C -2.574 3.297 -2.379
H 2.246 -3.250 0.544
C -0.972 1.060 -1.906
H 0.082 -0.688 -2.615
C -0.145 -0.128 -1.713
H -1.256 0.647 -3.991
H -0.888 1.794 0.122

Rotational constants (GHz): 0.913, 0.107, 0.097

**FC(F)(F)O/C=C/C=C\C=C\Br, C7H6BrF3O**

18
FC(F)(F)O/C=C/C=C\C=C\Br
H 0.049 -0.095 -1.059
O 2.514 0.476 -0.871
C 1.635 0.382 0.193
H -2.043 -0.580 -1.255
Br -4.821 -1.265 -1.941
C -2.591 -0.613 -0.324
C -3.895 -0.906 -0.349
H 2.051 0.570 1.172
F 4.337 -0.092 0.270
C 0.358 0.074 -0.037
F 4.483 0.844 -1.665
F 3.862 1.986 0.053
C -0.594 -0.036 1.046
H -0.210 0.144 2.043
C -1.902 -0.341 0.921
H -2.501 -0.389 1.822
H -4.514 -0.958 0.533
C 3.783 0.800 -0.552

Rotational constants (GHz): 1.992, 0.136, 0.130